## Calculated tautomers (gas phase, 298.15 K, ±1.5 kJ/mol)

tautomer A: tautomer B | ΔH (A to B) (kJ/mol) | ΔG (A to B) (kJ/mol) | B at equilibrium (%)
CCN1C=CCC1=N: CCn1cccc1N | -25 | -26 | >99
CN(C)c1c[nH]nn1: CN(C)c1cn[nH]n1 | -17 | -17 | >99
CN(C)c1cnn[nH]1: CN(C)c1cn[nH]n1 | -25 | -25 | >99
CN(C)c1nnc[nH]1: CN(C)c1ncn[nH]1 | -30 | -30 | >99
CN(C)c1nc[nH]n1: CN(C)c1ncn[nH]1 | 3 | 2 | 31
CN(C)c1n[nH]c(=N)s1: CN(C)c1nnc(N)s1 | -23 | -23 | >99
CN(C)c1nc[nH]n1: CN(C)c1nnc[nH]1 | 33 | 32 | <1
CN(C)c1ncn[nH]1: CN(C)c1nnc[nH]1 | 30 | 30 | <1
CN(C)c1nn[nH]n1: CN(C)c1nnn[nH]1 | 10 | 9 | 3
CN(N)c1cc[nH]n1: CN(N)c1ccn[nH]1 | 4 | 5 | 11
CNC1(N=C(C)O)CC1: CNC1(NC(C)=O)CC1 | -43 | -48 | >99
C=C(O)NC1(NC)CC1: CNC1(NC(C)=O)CC1 | -98 | -102 | >99
CNC1C(=CO)C1O: CNC1C(O)C1C=O | -90 | -87 | >99
CNC1CC(=[N+]([O-])O)C1: CNC1CC([N+](=O)[O-])C1 | -60 | -59 | >99
C=C(O)NC1CC1NC: CNC1CC1NC(C)=O | -96 | -105 | >99
CNC1CC1N=C(C)O: CNC1CC1NC(C)=O | -49 | -56 | >99
C=C(O)C1SC1NC: CNC1SC1C(C)=O | -39 | -42 | >99
CNC1SC1=C(C)O: CNC1SC1C(C)=O | -60 | -58 | >99